Conformers, calculated (isolated molecules, atoms numbered as in the SMILES, hydrogens last, machine-learned potential, ±0.1 kcal/mol):

FC[C@@H](Cl)CBr:

| conformer | shape | ΔE (kcal/mol) |
| --- | --- | --- |
| 1 | F1-C2-C3-Cl4 -66°; C2-C3-C5-Br6 67° | 0.00 |
| 2 | F1-C2-C3-Cl4 177°; C2-C3-C5-Br6 -60° | 0.44 |
| 3 | F1-C2-C3-Cl4 66°; C2-C3-C5-Br6 69° | 0.76 |
| 4 | F1-C2-C3-Cl4 176°; C2-C3-C5-Br6 173° | 0.78 |
| 5 | F1-C2-C3-Cl4 68°; C2-C3-C5-Br6 -57° | 2.05 |

11
FC[C@@H](Cl)CBr conformer 1, 0.00 kcal/mol
F 0.9279 -0.5412 -1.6579
C -0.1949 0.1621 -1.2714
C -0.5669 -0.1927 0.1481
Cl -1.0805 -1.9071 0.2277
C 0.5632 -0.0228 1.1396
Br 1.0263 1.8582 1.3147
H 0.0354 1.2250 -1.3321
H -1.0072 -0.0873 -1.9505
H -1.4283 0.4025 0.4435
H 1.4570 -0.5410 0.8115
H 0.2680 -0.3558 2.1269

11
FC[C@@H](Cl)CBr conformer 2, 0.44 kcal/mol
F 1.6747 1.0982 -0.2636
C 0.3119 1.1484 -0.5118
C -0.3759 0.2079 0.4535
Cl -2.1306 0.3598 0.1909
C 0.0865 -1.2275 0.3544
Br -0.1920 -2.0076 -1.3979
H -0.0293 2.1689 -0.3561
H 0.1360 0.8433 -1.5410
H -0.1882 0.5398 1.4744
H -0.4483 -1.8567 1.0568
H 1.1551 -1.2744 0.5404

11
FC[C@@H](Cl)CBr conformer 3, 0.76 kcal/mol
F -0.8666 1.7937 1.3842
C -0.1589 0.6490 1.0878
C -0.2410 0.3667 -0.3928
Cl 0.6131 1.6575 -1.2919
C 0.4102 -0.9432 -0.7792
Br -0.6036 -2.4524 -0.0876
H -0.5992 -0.1771 1.6442
H 0.8778 0.7965 1.3904
H -1.2772 0.3963 -0.7200
H 1.4161 -1.0265 -0.3795
H 0.4294 -1.0607 -1.8557

11
FC[C@@H](Cl)CBr conformer 4, 0.78 kcal/mol
F 1.2996 1.1841 -1.0889
C 0.2619 1.3057 -0.1794
C 0.1017 -0.0130 0.5528
Cl -1.1605 0.2366 1.7853
C -0.2792 -1.1197 -0.4003
Br -0.2686 -2.8529 0.4592
H 0.5075 2.1018 0.5192
H -0.6460 1.5593 -0.7257
H 1.0186 -0.2604 1.0818
H 0.4442 -1.1717 -1.2080
H -1.2793 -0.9698 -0.7960

CO/C=C\CCN:

| conformer | shape | ΔE (kcal/mol) |
| --- | --- | --- |
| 1 | C1-O2-C3-C4 165°; C3-C4-C5-C6 101°; C4-C5-C6-N7 -63°; C5-C6-N7-H17 56° | 0.00 |
| 2 | C1-O2-C3-C4 169°; C3-C4-C5-C6 117°; C4-C5-C6-N7 -67°; C5-C6-N7-H17 175° | 0.80 |
| 3 | C1-O2-C3-C4 172°; C3-C4-C5-C6 110°; C4-C5-C6-N7 179°; C5-C6-N7-H17 59° | 0.84 |
| 4 | C1-O2-C3-C4 -172°; C3-C4-C5-C6 105°; C4-C5-C6-N7 61°; C5-C6-N7-H17 58° | 1.12 |
| 5 | C1-O2-C3-C4 167°; C3-C4-C5-C6 116°; C4-C5-C6-N7 178°; C5-C6-N7-H17 178° | 1.29 |

18
CO/C=C\CCN conformer 1, 0.00 kcal/mol
C -0.1729 1.1818 -2.6633
O -0.2031 0.7517 -1.3139
C 0.9022 0.0484 -0.9393
C 1.2010 -0.1813 0.3397
C 0.3872 0.2879 1.5033
C -0.4859 -0.8320 2.0840
N -1.4900 -1.3692 1.1745
H -1.1271 1.6577 -2.8629
H -0.0434 0.3341 -3.3391
H 0.6322 1.8998 -2.8267
H 1.5157 -0.3263 -1.7516
H 2.0758 -0.7896 0.5282
H 1.0496 0.6626 2.2873
H -0.2547 1.1130 1.1915
H 0.1519 -1.6575 2.4055
H -0.9966 -0.4637 2.9744
H -1.0336 -1.6934 0.3301
H -2.1083 -0.6239 0.8784

18
CO/C=C\CCN conformer 2, 0.80 kcal/mol
C 0.3787 -1.5160 -2.6716
O 0.3624 -1.0244 -1.3443
C -0.7889 -0.3825 -1.0108
C -1.0782 -0.0327 0.2435
C -0.2100 -0.2896 1.4355
C 0.2602 1.0067 2.0848
N 1.1643 1.7156 1.1840
H 1.3593 -1.9517 -2.8318
H -0.3859 -2.2815 -2.8141
H 0.2206 -0.7091 -3.3899
H -1.4593 -0.1634 -1.8349
H -2.0122 0.4946 0.3922
H 0.6599 -0.8749 1.1409
H -0.7706 -0.8651 2.1759
H 0.8071 0.7729 2.9985
H -0.6194 1.5969 2.3739
H 1.4139 2.6173 1.5667
H 0.6982 1.8871 0.3014

18
CO/C=C\CCN conformer 3, 0.84 kcal/mol
C 0.8185 2.9451 1.0470
O 0.4208 1.7243 0.4501
C 0.0366 0.7754 1.3481
C -0.5244 -0.3744 0.9739
C -0.7821 -0.7745 -0.4438
C 0.1276 -1.9231 -0.8881
N -0.0771 -2.3912 -2.2542
H 1.1309 3.6017 0.2419
H 1.6541 2.7904 1.7322
H -0.0110 3.4037 1.5877
H 0.2269 1.0099 2.3895
H -0.7661 -1.0725 1.7643
H -1.8225 -1.0921 -0.5577
H -0.6284 0.0815 -1.1015
H 1.1679 -1.6120 -0.7881
H -0.0075 -2.7728 -0.2165
H 0.0721 -1.6306 -2.9048
H -1.0361 -2.6889 -2.3801

18
CO/C=C\CCN conformer 4, 1.12 kcal/mol
C 2.4738 1.0254 -1.7230
O 1.2125 0.9771 -1.0809
C 1.2644 0.5202 0.2000
C 0.1648 0.2645 0.9097
C -1.2310 0.3976 0.3856
C -1.8840 -0.9566 0.0882
N -2.0279 -1.8602 1.2244
H 2.3141 1.4819 -2.6942
H 2.8817 0.0222 -1.8566
H 3.1802 1.6300 -1.1515
H 2.2588 0.3978 0.6147
H 0.3199 -0.0694 1.9264
H -1.8473 0.9303 1.1151
H -1.2200 0.9933 -0.5277
H -2.8763 -0.7893 -0.3324
H -1.2978 -1.4719 -0.6733
H -2.5652 -1.4180 1.9589
H -1.1207 -2.0748 1.6165

C[C@@H]1[C@@H](CS[C@H]2CCCS2)[C@@H]2SCC[C@H]2C[C@@H]1Sc1ccccc1:

| conformer | shape | ΔE (kcal/mol) |
| --- | --- | --- |
| 1 | C2-C3-C4-S5 55°; C3-C4-S5-C6 93°; C4-S5-C6-C7 73°; C16-C17-S18-C19 146°; C17-S18-C19-C20 128°; C1 on C2 equatorial; C4 on C3 equatorial; S12 on C11 equatorial; C14 on C15 equatorial; S18 on C17 axial | 0.00 |
| 2 | C2-C3-C4-S5 56°; C3-C4-S5-C6 160°; C4-S5-C6-C7 70°; C16-C17-S18-C19 140°; C17-S18-C19-C20 124°; C1 on C2 equatorial; C4 on C3 equatorial; S12 on C11 equatorial; C14 on C15 equatorial; S18 on C17 axial | 1.10 |
| 3 | C2-C3-C4-S5 -85°; C3-C4-S5-C6 -102°; C4-S5-C6-C7 72°; C16-C17-S18-C19 109°; C17-S18-C19-C20 -44°; C1 on C2 equatorial; C4 on C3 equatorial; S12 on C11 equatorial; C14 on C15 equatorial; S18 on C17 axial | 1.97 |
| 4 | C2-C3-C4-S5 -71°; C3-C4-S5-C6 156°; C4-S5-C6-C7 -177°; C16-C17-S18-C19 167°; C17-S18-C19-C20 118° | 2.69 |
| 5 | C2-C3-C4-S5 -176°; C3-C4-S5-C6 57°; C4-S5-C6-C7 60°; C16-C17-S18-C19 145°; C17-S18-C19-C20 126°; C1 on C2 equatorial; C4 on C3 equatorial; S12 on C11 equatorial; C14 on C15 equatorial; S18 on C17 axial | 3.86 |

CS(=O)(=O)[C@@H]1Cc2nn[nH]c21:

| conformer | shape | ΔE (kcal/mol) |
| --- | --- | --- |
| 1 | C1-S2-C5-C6 53° | 0.00 |
| 2 | C1-S2-C5-C6 -78° | 0.56 |
| 3 | C1-S2-C5-C6 168° | 1.58 |

18
CS(=O)(=O)[C@@H]1Cc2nn[nH]c21 conformer 1, 0.00 kcal/mol
C 0.3042 -0.8432 -1.8462
S -0.7336 -1.5543 -0.6064
O -2.0503 -1.7108 -1.1474
O -0.0387 -2.6748 -0.0427
C -0.8253 -0.3184 0.6736
C -1.2550 1.1458 0.2362
C 0.1451 1.5439 0.6900
N 1.1637 2.4188 0.9078
N 2.1396 1.7158 1.4245
N 1.7491 0.4089 1.5395
C 0.4933 0.3018 1.0789
H 0.3417 -1.5903 -2.6359
H -0.1350 0.0755 -2.2229
H 1.2958 -0.6737 -1.4380
H -1.4286 -0.7796 1.4551
H -2.0770 1.5379 0.8284
H -1.4843 1.2518 -0.8213
H 2.3954 -0.2550 1.9270

18
CS(=O)(=O)[C@@H]1Cc2nn[nH]c21 conformer 2, 0.56 kcal/mol
C 2.3348 1.3944 0.3181
S 1.1320 0.6769 -0.7560
O 0.7213 1.6675 -1.7079
O 1.6235 -0.5922 -1.1997
C -0.2603 0.4011 0.3238
C -0.1706 -0.8705 1.2727
C -1.3283 -1.4031 0.4389
N -2.2660 -2.3228 0.0879
N -2.8956 -1.8178 -0.9432
N -2.3723 -0.5912 -1.2434
C -1.3867 -0.3307 -0.3715
H 1.9509 2.3305 0.7139
H 3.2114 1.5769 -0.2994
H 2.5728 0.6895 1.1102
H -0.5106 1.3479 0.8002
H 0.7643 -1.4171 1.1738
H -0.3841 -0.6483 2.3154
H -2.7366 -0.0911 -2.0339

18
CS(=O)(=O)[C@@H]1Cc2nn[nH]c21 conformer 3, 1.58 kcal/mol
C -1.4970 -1.9922 -0.1457
S -0.1967 -1.3881 0.8856
O 0.6661 -2.4832 1.2152
O -0.7831 -0.5884 1.9178
C 0.7270 -0.3155 -0.2004
C 1.7670 0.5757 0.6105
C 0.9573 1.7515 0.0863
N 0.6691 3.0727 -0.0529
N -0.3975 3.1325 -0.8068
N -0.7851 1.8649 -1.1499
C 0.0712 0.9944 -0.5870
H -2.0812 -2.6628 0.4804
H -1.0706 -2.5357 -0.9842
H -2.1119 -1.1580 -0.4722
H 1.1501 -0.9248 -0.9965
H 2.7847 0.4804 0.2437
H 1.7285 0.4155 1.6851
H -1.5978 1.7611 -1.7292

COc1ccc(C/C(=N\O)[Si](C)(C)C)cc1:

| conformer | shape | ΔE (kcal/mol) |
| --- | --- | --- |
| 1 | C1-O2-C3-C4 -1°; C5-C6-C7-C8 117°; C6-C7-C8-N9 108°; C8-N9-O10-H24 178°; C7-C8-Si11-C12 -158° | 0.00 |
| 2 | C1-O2-C3-C4 0°; C5-C6-C7-C8 60°; C6-C7-C8-N9 -108°; C8-N9-O10-H24 -178°; C7-C8-Si11-C12 37° | 0.07 |

O=[N+]([O-])c1ccc(CCc2ccco2)cc1:

| conformer | shape | ΔE (kcal/mol) |
| --- | --- | --- |
| 1 | O1-N2-C4-C5 0°; C6-C7-C8-C9 92°; C7-C8-C9-C10 61°; C8-C9-C10-C11 -116° | 0.00 |
| 2 | O1-N2-C4-C5 -179°; C6-C7-C8-C9 86°; C7-C8-C9-C10 -60°; C8-C9-C10-C11 114° | 0.01 |
| 3 | O1-N2-C4-C5 180°; C6-C7-C8-C9 -83°; C7-C8-C9-C10 180°; C8-C9-C10-C11 115° | 1.07 |
| 4 | O1-N2-C4-C5 0°; C6-C7-C8-C9 90°; C7-C8-C9-C10 -58°; C8-C9-C10-C11 -84° | 1.07 |